Calculated proton affinities (isolated molecules, 298.15 K, machine-learned potential, ±0.5 kcal/mol):

C=CC(C)(C)CC=O

| ion formed | atom | proton affinity (kcal/mol) |
| --- | --- | --- |
| C=CC(C)(C)CC=[OH+] | O | 198.6 |

C=CC(C)(C)CCN

| ion formed | atom | proton affinity (kcal/mol) |
| --- | --- | --- |
| C=CC(C)(C)CC[NH3+] | N | 226.4 |